Relaxed molecules: calculated positions (Å); atoms in the order of the SMILES, hydrogens last

C1: at (2.330, -0.945, -0.631)
C2: at (1.057, -0.560, -0.693)
C3: at (0.334, 0.167, 0.423)
C4: at (0.259, 1.606, -0.025)
O5: at (-0.716, 2.198, -0.431)
C6: at (-0.919, -0.565, 0.828)
C7: at (-2.205, -0.411, 0.486)
O8: at (-2.792, 0.522, -0.283)
H9: at (2.800, -1.461, -1.455)
H10: at (2.928, -0.764, 0.253)
H11: at (0.463, -0.755, -1.579)
H12: at (1.018, 0.182, 1.278)
H13: at (1.235, 2.118, -0.008)
H14: at (-0.725, -1.426, 1.454)
H15: at (-2.925, -1.126, 0.858)
H16: at (-2.141, 1.219, -0.476)

Bonds of each atom but hydrogen, with their lengths:
C1: C2 1.331, H9 1.080, H10 1.083
C2: C1 1.331, C3 1.515, H11 1.084
C3: C2 1.515, C4 1.509, C6 1.507, H12 1.095
C4: C3 1.509, O5 1.211, H13 1.102
O5: C4 1.211
C6: C3 1.507, C7 1.340, H14 1.082
C7: C6 1.340, O8 1.344, H15 1.081
O8: C7 1.344, H16 0.973

Double bonds: C1=C2, C4=O5, C6=C7

SMILES: C=C[C@@H](C=O)/C=C\O

---

C1: at (-3.957, -1.135, 0.929)
C2: at (-2.558, -1.173, 0.508)
C3: at (-1.402, -1.214, 0.168)
C4: at (-0.001, -1.247, -0.239)
C5: at (0.677, 0.121, -0.150)
C6: at (0.792, 0.611, 1.286)
N7: at (1.598, -0.316, 2.069)
O8: at (1.949, -0.101, -0.736)
C9: at (2.784, 1.042, -0.802)
O10: at (-0.017, 1.141, -0.814)
C11: at (-0.362, 0.860, -2.161)
H12: at (-4.396, -0.161, 0.723)
H13: at (-4.539, -1.888, 0.401)
H14: at (-4.043, -1.327, 1.997)
H15: at (0.093, -1.615, -1.260)
H16: at (0.561, -1.920, 0.406)
H17: at (-0.215, 0.643, 1.698)
H18: at (1.168, 1.638, 1.259)
H19: at (2.540, -0.358, 1.704)
H20: at (1.657, -0.009, 3.030)
H21: at (2.265, 1.887, -1.254)
H22: at (3.146, 1.338, 0.185)
H23: at (3.632, 0.762, -1.419)
H24: at (-0.693, 1.799, -2.593)
H25: at (0.497, 0.486, -2.720)
H26: at (-1.177, 0.136, -2.215)

Bonds of each atom but hydrogen, with their lengths:
C1: C2 1.461, H12 1.088, H13 1.088, H14 1.089
C2: C1 1.461, C3 1.206
C3: C2 1.206, C4 1.459
C4: C3 1.459, C5 1.529, H15 1.089, H16 1.088
C5: C4 1.529, C6 1.522, O8 1.418, O10 1.401
C6: C5 1.522, N7 1.457, H17 1.088, H18 1.094
N7: C6 1.457, H19 1.011, H20 1.011
O8: C5 1.418, C9 1.417
C9: O8 1.417, H21 1.090, H22 1.092, H23 1.085
O10: C5 1.401, C11 1.419
C11: O10 1.419, H24 1.085, H25 1.091, H26 1.091

Triple bond: C2#C3

SMILES: CC#CCC(CN)(OC)OC

---

C1: at (1.005, 1.600, 1.634)
C2: at (0.895, 0.121, 1.295)
N3: at (0.135, -0.512, 2.428)
O4: at (0.789, -1.305, 3.057)
C5: at (0.128, -0.159, 0.033)
C6: at (0.715, -0.906, -0.985)
C7: at (0.023, -1.187, -2.159)
C8: at (-1.269, -0.716, -2.286)
F9: at (-1.949, -0.982, -3.412)
C10: at (-1.891, 0.017, -1.290)
C11: at (-1.183, 0.293, -0.129)
H12: at (0.020, 2.037, 1.779)
H13: at (1.582, 1.740, 2.547)
H14: at (1.501, 2.127, 0.822)
H15: at (1.878, -0.349, 1.257)
H16: at (1.725, -1.274, -0.864)
H17: at (0.468, -1.760, -2.958)
H18: at (-2.907, 0.356, -1.430)
H19: at (-1.660, 0.857, 0.660)

Bonds of each atom but hydrogen, with their lengths:
C1: C2 1.521, H12 1.087, H13 1.089, H14 1.088
C2: C1 1.521, N3 1.504, C5 1.503, H15 1.090
N3: C2 1.504, O4 1.205
O4: N3 1.205
C5: C2 1.503, C6 1.392, C11 1.396
C6: C5 1.392, C7 1.391, H16 1.082
C7: C6 1.391, C8 1.381, H17 1.079
C8: C7 1.381, F9 1.342, C10 1.384
F9: C8 1.342
C10: C8 1.384, C11 1.388, H18 1.080
C11: C5 1.396, C10 1.388, H19 1.081

Double bond: N3=O4
Aromatic bonds: C5:C6, C5:C11, C6:C7, C7:C8, C8:C10, C10:C11

SMILES: C[C@@H](N=O)c1ccc(F)cc1

---

O1: at (-1.534, 0.258, 0.154)
C2: at (-0.353, 0.088, 0.325)
C3: at (0.738, 0.828, -0.351)
C4: at (0.464, 1.781, -1.249)
Si5: at (1.786, 2.747, -2.132)
O6: at (0.151, -0.829, 1.179)
C7: at (-0.819, -1.572, 1.911)
C8: at (-1.417, -2.671, 1.065)
F9: at (-0.449, -3.542, 0.689)
F10: at (-2.302, -3.350, 1.839)
H11: at (1.748, 0.552, -0.077)
H12: at (-0.588, 1.969, -1.443)
H13: at (1.704, 2.503, -3.584)
H14: at (1.603, 4.188, -1.885)
H15: at (3.099, 2.310, -1.623)
H16: at (-0.289, -2.023, 2.745)
H17: at (-1.615, -0.922, 2.264)
H18: at (-1.927, -2.315, 0.175)

Bonds of each atom but hydrogen, with their lengths:
O1: C2 1.205
C2: O1 1.205, C3 1.482, O6 1.351
C3: C2 1.482, C4 1.338, H11 1.082
C4: C3 1.338, Si5 1.860, H12 1.086
Si5: C4 1.860, H13 1.475, H14 1.473, H15 1.474
O6: C2 1.351, C7 1.424
C7: O6 1.424, C8 1.510, H16 1.086, H17 1.087
C8: C7 1.510, F9 1.355, F10 1.358, H18 1.086
F9: C8 1.355
F10: C8 1.358

Double bonds: O1=C2, C3=C4

SMILES: O=C(/C=C/[SiH3])OCC(F)F

---

C1: at (-1.881, 3.439, 0.956)
C2: at (-1.276, 2.954, -0.131)
C3: at (-1.335, 1.520, -0.551)
C4: at (0.001, 0.820, -0.301)
O5: at (0.359, 0.899, 1.075)
C6: at (-0.060, -0.666, -0.633)
O7: at (-0.952, -1.331, 0.245)
P8: at (1.638, -1.438, -0.765)
C9: at (1.096, -3.120, -1.261)
C10: at (2.024, -1.774, 0.996)
H11: at (-2.506, 2.807, 1.575)
H12: at (-1.784, 4.477, 1.239)
H13: at (-0.660, 3.616, -0.731)
H14: at (-2.116, 0.993, -0.002)
H15: at (-1.562, 1.447, -1.617)
H16: at (0.779, 1.286, -0.915)
H17: at (0.106, 1.771, 1.395)
H18: at (-0.483, -0.768, -1.637)
H19: at (-0.734, -1.006, 1.126)
H20: at (0.724, -3.102, -2.285)
H21: at (0.314, -3.491, -0.600)
H22: at (1.950, -3.795, -1.226)
H23: at (2.226, -0.842, 1.517)
H24: at (2.916, -2.398, 1.035)
H25: at (1.209, -2.302, 1.493)

Bonds of each atom but hydrogen, with their lengths:
C1: C2 1.335, H11 1.083, H12 1.080
C2: C1 1.335, C3 1.495, H13 1.085
C3: C2 1.495, C4 1.529, H14 1.090, H15 1.092
C4: C3 1.529, O5 1.424, C6 1.524, H16 1.095
O5: C4 1.424, H17 0.963
C6: C4 1.524, O7 1.417, P8 1.870, H18 1.094
O7: C6 1.417, H19 0.964
P8: C6 1.870, C9 1.835, C10 1.834
C9: P8 1.835, H20 1.090, H21 1.089, H22 1.089
C10: P8 1.834, H23 1.087, H24 1.089, H25 1.091

Double bond: C1=C2

SMILES: C=CC[C@@H](O)[C@H](O)P(C)C

---

O1: at (-0.978, 0.728, 1.398)
C2: at (-0.299, -0.277, 1.440)
C3: at (0.804, -0.504, 2.430)
C4: at (1.039, 0.710, 3.310)
O5: at (-0.080, 1.000, 4.124)
C6: at (-0.588, -1.415, 0.445)
O7: at (-0.091, -2.501, 0.626)
C8: at (-1.474, -1.078, -0.730)
C9: at (-0.674, -0.280, -1.732)
C10: at (0.231, -0.915, -2.577)
C11: at (0.974, -0.149, -3.467)
N12: at (0.876, 1.178, -3.565)
C13: at (0.008, 1.778, -2.749)
C14: at (-0.779, 1.104, -1.822)
H15: at (1.705, -0.782, 1.877)
H16: at (0.541, -1.377, 3.030)
H17: at (1.304, 1.570, 2.691)
H18: at (1.869, 0.514, 3.985)
H19: at (-0.771, 1.313, 3.536)
H20: at (-1.810, -2.016, -1.166)
H21: at (-2.328, -0.497, -0.388)
H22: at (0.359, -1.989, -2.544)
H23: at (1.681, -0.625, -4.135)
H24: at (-0.064, 2.854, -2.838)
H25: at (-1.454, 1.649, -1.177)

Bonds of each atom but hydrogen, with their lengths:
O1: C2 1.214
C2: O1 1.214, C3 1.499, C6 1.539
C3: C2 1.499, C4 1.518, H15 1.093, H16 1.091
C4: C3 1.518, O5 1.414, H17 1.092, H18 1.088
O5: C4 1.414, H19 0.960
C6: C2 1.539, O7 1.208, C8 1.510
O7: C6 1.208
C8: C6 1.510, C9 1.510, H20 1.088, H21 1.088
C9: C8 1.510, C10 1.392, C14 1.391
C10: C9 1.392, C11 1.390, H22 1.082
C11: C10 1.390, N12 1.334, H23 1.083
N12: C11 1.334, C13 1.334
C13: N12 1.334, C14 1.390, H24 1.082
C14: C9 1.391, C13 1.390, H25 1.081

Double bonds: O1=C2, C6=O7
Aromatic bonds: C9:C10, C9:C14, C10:C11, C11:N12, N12:C13, C13:C14

SMILES: O=C(CCO)C(=O)Cc1ccncc1

---

F1: at (1.850, -1.313, -1.352)
C2: at (1.955, 0.007, -1.238)
F3: at (2.628, 0.260, -0.121)
F4: at (2.637, 0.471, -2.261)
O5: at (0.745, 0.618, -1.254)
C6: at (-0.132, 0.281, -0.272)
C7: at (-0.124, -0.545, 0.795)
C8: at (-1.426, -0.383, 1.391)
C9: at (-2.076, 0.518, 0.624)
Cl10: at (-3.624, 1.190, 0.713)
O11: at (-1.295, 0.944, -0.412)
H12: at (0.676, -1.179, 1.123)
H13: at (-1.813, -0.872, 2.265)

Bonds of each atom but hydrogen, with their lengths:
F1: C2 1.329
C2: F1 1.329, F3 1.328, F4 1.314, O5 1.356
F3: C2 1.328
F4: C2 1.314
O5: C2 1.356, C6 1.359
C6: O5 1.359, C7 1.349, O11 1.346
C7: C6 1.349, C8 1.441, H12 1.072
C8: C7 1.441, C9 1.350, H13 1.074
C9: C8 1.350, Cl10 1.690, O11 1.366
Cl10: C9 1.690
O11: C6 1.346, C9 1.366

Aromatic bonds: C6:C7, C6:O11, C7:C8, C8:C9, C9:O11

SMILES: FC(F)(F)Oc1ccc(Cl)o1

---

O1: at (-0.435, -1.338, -3.097)
C2: at (-0.545, -0.622, -2.127)
C3: at (0.215, -0.804, -0.891)
C4: at (0.012, 0.055, 0.109)
O5: at (0.710, -0.096, 1.274)
N6: at (0.407, 0.891, 2.297)
O7: at (-0.406, 1.730, 2.035)
O8: at (1.050, 0.695, 3.278)
H9: at (-1.249, 0.230, -2.129)
H10: at (0.917, -1.623, -0.820)
H11: at (-0.679, 0.883, 0.073)

Bonds of each atom but hydrogen, with their lengths:
O1: C2 1.211
C2: O1 1.211, C3 1.462, H9 1.105
C3: C2 1.462, C4 1.334, H10 1.081
C4: C3 1.334, O5 1.366, H11 1.079
O5: C4 1.366, N6 1.453
N6: O5 1.453, O7 1.197, O8 1.189
O7: N6 1.197
O8: N6 1.189

Double bonds: O1=C2, C3=C4, N6=O7

SMILES: O=C/C=C/O[N+](=O)[O-]